Computed bonds broken and formed (isolated molecules, 298.15 K, bond dissociation enthalpies in kcal/mol, machine-learned potential, ±0.5 kcal/mol)

O=CCCC(=O)C=O + hydrogen chloride, Cl → O=CCCC(=O)Cl + formaldehyde, C=O: ΔH 3.6 kcal/mol
  broken: C-C in O=CCCC(=O)C=O 73.5, Cl-H in hydrogen chloride, Cl 103.0
  formed: C-Cl in O=CCCC(=O)Cl 84.8, C-H in formaldehyde, C=O 88.1

O=CCCC(=O)S + hydrogen, [H][H] → acetaldehyde, CC=O + CC(=O)S: ΔH -9.5 kcal/mol
  broken: C-C in O=CCCC(=O)S 79.0, H-H in hydrogen, [H][H] 104.1
  formed: C-H in acetaldehyde, CC=O 95.3, C-H in CC(=O)S 97.3

C=CCC(=O)CC(=O)S + bromine, BrBr → O=C(S)CC(=O)CBr + C=CBr: ΔH -2.0 kcal/mol
  broken: C-C in C=CCC(=O)CC(=O)S 94.2, Br-Br in bromine, BrBr 46.0
  formed: C-Br in O=C(S)CC(=O)CBr 62.4, C-Br in C=CBr 79.8

CC#CC(=O)CC(=O)O + ammonia, N → methylamine, CN + C#CC(=O)CC(=O)O: ΔH 17.9 kcal/mol
  broken: C-C in CC#CC(=O)CC(=O)O 127.7, N-H in ammonia, N 107.2
  formed: C-N in methylamine, CN 84.2, C-H in C#CC(=O)CC(=O)O 132.8

CC(=O)C(=O)CC(N)=O + ammonia, N → NC(=O)CC(=O)C(N)=O + methane, C: ΔH -14.9 kcal/mol
  broken: C-C in CC(=O)C(=O)CC(N)=O 83.6, N-H in ammonia, N 107.2
  formed: C-N in NC(=O)CC(=O)C(N)=O 101.0, C-H in methane, C 104.7

CC(=O)CC(=O)Br + hydrogen peroxide, OO → O=C(O)CC(=O)Br + methanol, CO: ΔH -65.0 kcal/mol
  broken: C-C in CC(=O)CC(=O)Br 85.9, O-O in hydrogen peroxide, OO 50.1
  formed: C-O in O=C(O)CC(=O)Br 109.2, C-O in methanol, CO 91.8